## Calculated geometry and vibrations of O=C[C@@H](CC(F)F)B(O)O, C4H7BF2O3 (isolated molecules, Å, at the energy minimum)

17
O=C[C@@H](CC(F)F)B(O)O C4H7BF2O3
F 1.309 -0.628 -2.268
H -2.375 0.894 -0.663
C 0.231 0.871 -0.819
C 1.540 0.384 -1.381
H -1.632 -1.293 2.012
H 2.242 0.023 -0.636
O 1.349 -0.332 1.605
F 2.132 1.390 -2.079
H 1.614 -0.612 2.485
C -2.013 0.076 -0.017
B 0.040 -0.615 1.359
H -0.485 -1.144 -0.668
O -2.801 -0.536 0.672
O -0.712 -1.219 2.305
C -0.538 -0.220 -0.074
H 0.448 1.716 -0.166
H -0.349 1.244 -1.667

Vibrational wavenumbers, cm⁻¹: 48, 50, 92, 120, 146, 216, 254, 301, 353, 395, 438, 499, 557, 574, 646, 664, 727, 772, 877, 952, 1022, 1034, 1073, 1096, 1130, 1135, 1159, 1198, 1245, 1290, 1358, 1381, 1415, 1429, 1448, 1455, 1491, 1753, 2943, 2995, 3046, 3106, 3146, 3699, 3849
Zero-point energy: 3.383 eV
Entropy at 298.15 K (vibrations below 60 cm^-1 counted as 60): 424.5 J/(mol K)
Rotational constants (GHz): 2.022, 0.773, 0.634